Interaction energies, calculated (gas phase, molecules kept rigid in the shapes that they have in contact, zero with the same shapes far apart, ±0.004 eV)

**O=C(Br)CF and chlorobenzene (Clc1ccccc1), Br···C**

distance (Å)	interaction energy (eV)
3.37	-0.116
3.57	-0.212
3.77	-0.234
3.97	-0.221
4.17	-0.195
4.47	-0.153
4.77	-0.117
5.27	-0.073
5.77	-0.046
6.77	-0.021
7.77	-0.011
9.77	-0.004

**C=CCP and acetone (CC(C)=O), P···C**

distance (Å)	interaction energy (eV)
3.19	-0.116
3.39	-0.173
3.59	-0.187
3.79	-0.178
3.99	-0.160
4.29	-0.129
4.59	-0.101
5.09	-0.066
5.59	-0.043
6.59	-0.020
7.59	-0.011
9.59	-0.004

**C[S@@](=O)[P@@H]CF and ethylene (C=C), P···C**

distance (Å)	interaction energy (eV)
3.80	-0.085
4.00	-0.129
4.20	-0.140
4.40	-0.133
4.60	-0.118
4.90	-0.093
5.20	-0.071
5.70	-0.043
6.20	-0.027
7.20	-0.011
8.20	-0.005
10.20	-0.001

**pyridinium (c1cc[nH+]cc1) and tetrahydrofuran (C1CCOC1), H···O**

distance (Å)	interaction energy (eV)
1.19	-0.434
1.39	-0.925
1.59	-1.028
1.79	-0.976
1.99	-0.870
2.29	-0.703
2.59	-0.562
3.09	-0.398
3.59	-0.296
4.59	-0.182
5.59	-0.124
7.59	-0.069